**Calculated conformers of CC(=O)O[C@@H](C[N+](=O)[O-])C1CC1 (gas phase, atoms numbered as in the SMILES, hydrogens last, machine-learned potential, ±0.1 kcal/mol)**

conformer: shape | relative energy (kcal/mol)
1: C1-C2-O4-C5 -178°; C2-O4-C5-C6 145°; O4-C5-C6-N7 -60°; C5-C6-N7-O8 134°; O4-C5-C10-C11 156° | 0.00
2: C1-C2-O4-C5 -175°; C2-O4-C5-C6 73°; O4-C5-C6-N7 52°; C5-C6-N7-O8 85°; O4-C5-C10-C11 83° | 0.39
3: C1-C2-O4-C5 178°; C2-O4-C5-C6 82°; O4-C5-C6-N7 177°; C5-C6-N7-O8 65°; O4-C5-C10-C11 152° | 0.78
4: C1-C2-O4-C5 -177°; C2-O4-C5-C6 73°; O4-C5-C6-N7 63°; C5-C6-N7-O8 -81°; O4-C5-C10-C11 37° | 1.12
5: C1-C2-O4-C5 -174°; C2-O4-C5-C6 100°; O4-C5-C6-N7 -67°; C5-C6-N7-O8 90°; O4-C5-C10-C11 -37° | 1.96